Reaction energies, computed (isolated molecules, 298.15 K, from a machine-learned potential, ±0.03 eV)

| reaction | type | ΔH (eV) |
| --- | --- | --- |
| N#CCCCCCO + ClCl → N#CCC(Cl)CCCO + Cl | chlorination of a saturated carbon | -1.308 |